## Calculated reaction energies (isolated molecules, 298.15 K, ±0.03 eV)

reaction                                                       heat of reaction (eV)  ΔG (eV)
COC(=O)C(N)C(=O)NCOC(C)=O + O = CC(=O)O + COC(=O)C(N)C(=O)NCO  0.094                  0.022